**Calculated electron affinities of radicals (isolated molecules, 298.15 K, ±0.5 kcal/mol)**

{"radical": "COc1nncnc1C[O]", "anion": "COc1nncnc1C[O-]", "electron_affinity_kcal_per_mol": 58.3}
{"radical": "COc1nnoc1C(C)(F)[CH]C=O", "anion": "COc1nnoc1C(C)(F)[CH-]C=O", "electron_affinity_kcal_per_mol": 63.5}